**Calculated bond lengths and angles of O=C(N[C@@H]1CO[C@@H]2CCCC[C@H]3SCOC[C@]23C1)c1cc[nH]n1 (gas phase, atoms numbered as in the SMILES, hydrogens last)**

| bond | length (Å) |
| --- | --- |
| O1=C2 | 1.224 |
| C2-N3 | 1.351 |
| N3-C4 | 1.455 |
| C4-C5 | 1.532 |
| C5-O6 | 1.421 |
| O6-C7 | 1.420 |
| C7-C8 | 1.522 |
| C8-C9 | 1.532 |
| C9-C10 | 1.531 |
| C10-C11 | 1.533 |
| C11-C12 | 1.529 |
| C12-S13 | 1.819 |
| S13-C14 | 1.818 |
| C14-O15 | 1.403 |
| O15-C16 | 1.425 |
| C16-C17 | 1.534 |
| C17-C18 | 1.537 |
| C2-C19 | 1.483 |
| C19:C20 | 1.408 |
| C20:C21 | 1.374 |
| C21:N22 | 1.355 |
| N22:N23 | 1.337 |
| C18-C4 | 1.530 |
| N23:C19 | 1.332 |
| C17-C7 | 1.536 |
| C17-C12 | 1.539 |
| N3-H24 | 1.010 |
| C4-H25 | 1.093 |
| C5-H26 | 1.086 |
| C5-H27 | 1.098 |
| C7-H28 | 1.101 |
| C8-H29 | 1.090 |
| C8-H30 | 1.092 |
| C9-H31 | 1.094 |
| C9-H32 | 1.091 |
| C10-H33 | 1.092 |
| C10-H34 | 1.094 |
| C11-H35 | 1.091 |
| C11-H36 | 1.092 |
| C12-H37 | 1.095 |
| C14-H38 | 1.095 |
| C14-H39 | 1.086 |
| C16-H40 | 1.084 |
| C16-H41 | 1.097 |
| C18-H42 | 1.093 |
| C18-H43 | 1.088 |
| C20-H44 | 1.074 |
| C21-H45 | 1.075 |
| N22-H46 | 1.003 |

| angle | value (degrees) |
| --- | --- |
| O1-C2-N3 | 123.6 |
| O1-C2-C19 | 121.3 |
| N3-C2-C19 | 115.1 |
| C2-N3-C4 | 120.2 |
| N3-C4-C5 | 112.5 |
| N3-C4-C18 | 110.2 |
| C5-C4-C18 | 111.8 |
| C4-C5-O6 | 114.0 |
| C5-O6-C7 | 110.0 |
| O6-C7-C8 | 110.9 |
| O6-C7-C17 | 108.8 |
| C8-C7-C17 | 116.6 |
| C7-C8-C9 | 110.7 |
| C8-C9-C10 | 117.0 |